Conformers, calculated (gas phase, atoms numbered as in the SMILES, hydrogens last, ±0.004 eV)

**CN(C)/C=C/C(=O)CP(C)C**

conformer: shape | ΔE (eV)
- 1: C1-N2-C4-C5 -5°; C4-C5-C6-O7 2°; C5-C6-C8-P9 -95°; C6-C8-P9-C10 50° | 0.000
- 2: C1-N2-C4-C5 -163°; C4-C5-C6-O7 2°; C5-C6-C8-P9 -98°; C6-C8-P9-C10 -60° | 0.001
- 3: C1-N2-C4-C5 -163°; C4-C5-C6-O7 0°; C5-C6-C8-P9 73°; C6-C8-P9-C10 168° | 0.010
- 4: C1-N2-C4-C5 163°; C4-C5-C6-O7 -2°; C5-C6-C8-P9 -70°; C6-C8-P9-C10 -165° | 0.010
- 5: C1-N2-C4-C5 -6°; C4-C5-C6-O7 -175°; C5-C6-C8-P9 -76°; C6-C8-P9-C10 -162° | 0.034

**CN(C)/C=C\C(=O)CP(C)C**

- 1: C1-N2-C4-C5 166°; C4-C5-C6-O7 -10°; C5-C6-C8-P9 -97°; C6-C8-P9-C10 52° | 0.000
- 2: C1-N2-C4-C5 -166°; C4-C5-C6-O7 10°; C5-C6-C8-P9 -76°; C6-C8-P9-C10 -69° | 0.003
- 3: C1-N2-C4-C5 -167°; C4-C5-C6-O7 16°; C5-C6-C8-P9 90°; C6-C8-P9-C10 74° | 0.005
- 4: C1-N2-C4-C5 20°; C4-C5-C6-O7 14°; C5-C6-C8-P9 -79°; C6-C8-P9-C10 -70° | 0.029

**CNC(=O)OCCO**

- 1: C1-N2-C3-O4 -9°; N2-C3-O5-C6 172°; C3-O5-C6-C7 75°; O5-C6-C7-O8 -91°; C6-C7-O8-H17 41°; hydrogen bond O8-H···O4 1.88 Å | 0.000
- 2: C1-N2-C3-O4 174°; N2-C3-O5-C6 176°; C3-O5-C6-C7 74°; O5-C6-C7-O8 -91°; C6-C7-O8-H17 41°; hydrogen bond O8-H···O4 1.88 Å | 0.050
- 3: C1-N2-C3-O4 -9°; N2-C3-O5-C6 178°; C3-O5-C6-C7 -85°; O5-C6-C7-O8 -61°; C6-C7-O8-H17 57° | 0.051
- 4: C1-N2-C3-O4 8°; N2-C3-O5-C6 -178°; C3-O5-C6-C7 -179°; O5-C6-C7-O8 -63°; C6-C7-O8-H17 55° | 0.056
- 5: C1-N2-C3-O4 -8°; N2-C3-O5-C6 178°; C3-O5-C6-C7 -83°; O5-C6-C7-O8 -178°; C6-C7-O8-H17 -75° | 0.105

**CS(=O)(=O)C[C@](F)(CO)C(=O)c1nnno1**

- 1: C1-S2-C5-C6 61°; S2-C5-C6-F7 -74°; C5-C6-C8-O9 -176°; C6-C8-O9-H24 -62°; C5-C6-C10-O11 -122° | 0.000
- 2: C1-S2-C5-C6 83°; S2-C5-C6-F7 -56°; C5-C6-C8-O9 -174°; C6-C8-O9-H24 -54°; C5-C6-C10-O11 51° | 0.062
- 3: C1-S2-C5-C6 68°; S2-C5-C6-F7 -70°; C5-C6-C8-O9 50°; C6-C8-O9-H24 175°; C5-C6-C10-O11 -133° | 0.088
- 4: C1-S2-C5-C6 70°; S2-C5-C6-F7 163°; C5-C6-C8-O9 -84°; C6-C8-O9-H24 92°; C5-C6-C10-O11 4°; hydrogen bond O9-H···O3 1.94 Å | 0.090
- 5: C1-S2-C5-C6 -160°; S2-C5-C6-F7 -67°; C5-C6-C8-O9 56°; C6-C8-O9-H24 67°; C5-C6-C10-O11 -140° | 0.114

**CCOc1c(CSC)ccc(C=O)c1/C=N\O**

- 1: C1-C2-O3-C4 -177°; C2-O3-C4-C5 -95°; C4-C5-C6-S7 -105°; C5-C6-S7-C8 61°; C10-C11-C12-O13 9° | 0.000
- 2: C1-C2-O3-C4 174°; C2-O3-C4-C5 99°; C4-C5-C6-S7 -132°; C5-C6-S7-C8 63°; C10-C11-C12-O13 -9° | 0.034
- 3: C1-C2-O3-C4 -163°; C2-O3-C4-C5 99°; C4-C5-C6-S7 -83°; C5-C6-S7-C8 -64°; C10-C11-C12-O13 7° | 0.063

**CN([C@H]1CC[C@H](C(N)=O)O1)[C@H]1C[C@H]2CCC[C@@H]21**

- 1: C1-N2-C3-C4 -58°; C5-C6-C7-N8 -125°; C6-C7-N8-H27 -173°; C1-N2-C11-C12 70° | 0.000
- 2: C1-N2-C3-C4 169°; C5-C6-C7-N8 -109°; C6-C7-N8-H27 -178°; C1-N2-C11-C12 -156° | 0.089
- 3: C1-N2-C3-C4 164°; C5-C6-C7-N8 -107°; C6-C7-N8-H27 -177°; C1-N2-C11-C12 -63° | 0.101
- 4: C1-N2-C3-C4 -52°; C5-C6-C7-N8 -127°; C6-C7-N8-H27 -172°; C1-N2-C11-C12 -167° | 0.120
- 5: C1-N2-C3-C4 -176°; C5-C6-C7-N8 -107°; C6-C7-N8-H27 -7°; C1-N2-C11-C12 57° | 0.129